# Heats of reaction (calculated, isolated molecules, 298.15 K, from a machine-learned potential, ±3 kJ/mol)

reaction,reaction enthalpy (kJ/mol)
CN(C)N1CC([N+](=O)[O-])CC1=O + chlorine (ClCl) ⇌ CN(C)N1CC([N+](=O)[O-])C(Cl)C1=O + hydrogen chloride (Cl),-106.0
CN(C)N1CC([N+](=O)[O-])CC1=O + 3 hydrogen ([H][H]) ⇌ CN(C)N1CC(N)CC1=O + 2 water (O),-440.5
CN1CC(Br)CC1=O + ammonia (N) ⇌ CN1CC(N)CC1=O + hydrogen bromide (Br),13.9
CN1CC(Br)CC1=O + hydrogen chloride (Cl) ⇌ CN1CC(Cl)CC1=O + hydrogen bromide (Br),7.3
CN1CC(C#N)CC1=O + water (O) ⇌ CN1CC(C(N)=O)CC1=O,-78.2
CN1CC(C#N)CC1=O + methane (C) ⇌ hydrogen cyanide (C#N) + CC1CC(=O)N(C)C1,29.2
CN1CC(C(N)=O)CC1=O + chlorine (ClCl) ⇌ CN1C(=O)CC(C(N)=O)C1Cl + hydrogen chloride (Cl),-134.6
CN1CC(C(N)=O)CC1=O + chlorine (ClCl) ⇌ NC(=O)C1CC(=O)N(CCl)C1 + hydrogen chloride (Cl),-123.9
CN1CC(C2CC2)CC1=O + hydrogen ([H][H]) ⇌ CC(C)C1CC(=O)N(C)C1,-158.2
CN1CC(C2CC2)CC1=O + hydrogen ([H][H]) ⇌ CCCC1CC(=O)N(C)C1,-150.7
CN1CC(C=O)CC1=O + methane (C) ⇌ formaldehyde (C=O) + CC1CC(=O)N(C)C1,39.3
CN1CC(C=O)CC1=O + methylamine (CN) ⇌ CN=CC1CC(=O)N(C)C1 + water (O),-22.6
CN1CC(CN)CC1=O + chlorine (ClCl) ⇌ CN1CC(Cl)(CN)CC1=O + hydrogen chloride (Cl),-134.1
CN1CC(CN)CC1=O + methane (C) ⇌ CC1CC(=O)N(C)C1 + methylamine (CN),21.6
CN1CC(Cl)CC1=O + chlorine (ClCl) ⇌ CN1CC(Cl)(Cl)CC1=O + hydrogen chloride (Cl),-111.9
CN1CC(Cl)CC1=O ⇌ CN1C=CCC1=O + hydrogen chloride (Cl),51.1
CN1CC(N)CC1=O + chlorine (ClCl) ⇌ CN1C(=O)CC(N)C1Cl + hydrogen chloride (Cl),-144.5
CN1CC(N)CC1=O + chlorine (ClCl) ⇌ CN1CC(N)(Cl)CC1=O + hydrogen chloride (Cl),-145.3
CN1CC(O)CC1=O ⇌ CN1CC(=O)CC1=O + hydrogen ([H][H]),63.3
CN1CC(O)CC1=O + chlorine (ClCl) ⇌ CN1CC(O)(Cl)CC1=O + hydrogen chloride (Cl),-137.7
CN1CC(S(C)(=O)=O)CC1=O + chlorine (ClCl) ⇌ CN1C(=O)CC(S(C)(=O)=O)C1Cl + hydrogen chloride (Cl),-132.8
CN1CC(S(C)(=O)=O)CC1=O + chlorine (ClCl) ⇌ CN1CC(S(C)(=O)=O)C(Cl)C1=O + hydrogen chloride (Cl),-109.3
CN1CC(S)CC1=O + chlorine (ClCl) ⇌ CN1CC(S)C(Cl)C1=O + hydrogen chloride (Cl),-114.8
CN1CC(S)CC1=O + chlorine (ClCl) ⇌ CN1C(=O)CC(S)C1Cl + hydrogen chloride (Cl),-142.3